Proton affinities of CPc1ccc(C(F)(F)F)cc1, calculated (gas phase, 298.15 K, from a machine-learned potential, ±2 kJ/mol)

ion formed: atom | proton affinity (kJ/mol)
- C[PH2+]c1ccc(C(F)(F)F)cc1: P | 894.5